# Tautomeric equilibria, calculated (isolated molecules, 298.15 K, ±0.6 kcal/mol)

tautomer A: tautomer B; ΔH (A to B) (kcal/mol); ΔG (A to B) (kcal/mol); B at equilibrium (%)
C=C(O)OC1CCCCC1CN: CC(=O)OC1CCCCC1CN; -26.4; -26.7; >99
O=[N+]([O-])C=C(O)c1cccc(Cl)c1: O=C(C[N+](=O)[O-])c1cccc(Cl)c1; 1.0; -0.1; 54
[O-][N+](O)=C=C(O)c1cccc(Cl)c1: O=C(C[N+](=O)[O-])c1cccc(Cl)c1; -46.5; -46.0; >99
O=C(C=[N+]([O-])O)c1cccc(Cl)c1: O=C(C[N+](=O)[O-])c1cccc(Cl)c1; -2.5; -3.6; >99